Electron affinities of radicals (calculated, gas phase, 298.15 K, ±3 kJ/mol)

radical: anion | electron affinity (kJ/mol)
- [CH2]C(=O)Nc1cncc(-c2ccccc2)c1: [CH2-]C(=O)Nc1cncc(-c2ccccc2)c1 | 210
- CC(=O)[N]c1cncc(-c2ccccc2)c1: CC(=O)[N-]c1cncc(-c2ccccc2)c1 | 290
- C[Si](C)(C)c1c2cc([O])ccc2cn1CBr: C[Si](C)(C)c1c2cc([O-])ccc2cn1CBr | 209